Calculated positions (Å), relaxed molecules. Atoms in the order of the SMILES, hydrogens last

atom x y z
C1 0.26 3.06 2.56
O2 0.37 1.67 2.22
C3 -0.12 1.36 1.02
O4 -0.60 2.15 0.25
C5 -0.01 -0.12 0.76
C6 0.00 -0.40 -0.72
F7 1.21 -0.03 -1.27
S8 -0.23 -2.17 -1.00
C9 -0.03 -2.31 -2.74
O10 0.83 -2.87 -0.36
O11 -1.60 -2.44 -0.66
H12 -0.78 3.36 2.60
H13 0.78 3.67 1.83
H14 0.72 3.15 3.54
H15 -0.88 -0.61 1.21
H16 0.88 -0.54 1.22
H17 -0.80 0.13 -1.24
H18 -0.79 -1.72 -3.24
H19 -0.18 -3.37 -2.96
H20 0.97 -2.00 -3.01

SMILES: COC(=O)C[C@@H](F)S(C)(=O)=O

atom x y z
C1 1.13 -1.63 -2.80
C2 0.98 -1.18 -1.69
C3 0.83 -0.66 -0.37
C4 -0.20 0.12 -0.02
C5 -0.36 0.66 1.32
C6 -1.36 1.44 1.74
F7 0.61 0.30 2.18
H8 1.26 -2.03 -3.78
H9 1.58 -0.92 0.36
H10 -0.96 0.39 -0.74
H11 -1.39 1.79 2.76
H12 -2.13 1.73 1.05

SMILES: C#C/C=C/C(=C)F

atom x y z
F1 0.12 -2.95 0.84
C2 0.97 -2.75 1.85
F3 1.67 -3.89 2.01
F4 0.23 -2.60 2.97
C5 1.91 -1.61 1.63
C6 1.64 -0.46 1.01
C7 0.39 0.04 0.43
C8 -0.87 -0.20 0.99
C9 -2.01 0.32 0.41
C10 -1.92 1.09 -0.74
C11 -0.67 1.37 -1.32
Si12 -0.53 2.40 -2.87
C13 0.47 0.85 -0.71
H14 2.90 -1.80 2.01
H15 2.49 0.21 0.90
H16 -0.95 -0.78 1.90
H17 -2.97 0.14 0.86
H18 -2.82 1.50 -1.18
H19 -0.96 1.64 -4.06
H20 0.88 2.81 -3.04
H21 -1.38 3.60 -2.76
H22 1.44 1.06 -1.13

SMILES: FC(F)(F)/C=C\c1cccc([SiH3])c1

atom x y z
C1 -1.82 1.96 -2.59
C2 -1.25 1.78 -1.21
O3 -1.06 2.66 -0.41
O4 -0.98 0.48 -0.97
C5 -0.37 0.17 0.30
C6 -1.45 0.16 1.37
C7 -0.88 0.06 2.75
O8 0.28 0.13 3.05
O9 -1.86 -0.11 3.67
C10 0.32 -1.16 0.13
C11 1.44 -1.11 -0.87
C12 2.62 -2.03 -0.69
C13 2.77 -0.56 -0.43
H14 -2.64 1.27 -2.75
H15 -1.05 1.73 -3.32
H16 -2.14 2.99 -2.71
H17 0.36 0.95 0.53
H18 -2.14 -0.67 1.21
H19 -2.03 1.08 1.32
H20 -1.42 -0.14 4.53
H21 0.71 -1.46 1.10
H22 -0.43 -1.91 -0.17
H23 1.15 -0.90 -1.89
H24 3.09 -2.44 -1.57
H25 2.60 -2.69 0.16
H26 3.34 0.03 -1.13
H27 2.85 -0.24 0.61

SMILES: CC(=O)O[C@@H](CC(=O)O)CC1CC1

atom x y z
C1 0.44 -3.36 1.97
S2 -1.23 -2.77 1.68
O3 -2.12 -3.61 2.52
C4 -1.06 -1.25 2.62
C5 -0.58 -0.08 2.20
C6 0.01 0.08 0.85
O7 0.26 -0.84 0.11
O8 0.24 1.37 0.57
C9 0.78 1.63 -0.74
C10 -0.33 1.66 -1.77
C11 0.21 1.94 -3.15
O12 0.87 3.20 -3.12
H13 1.15 -2.70 1.47
H14 0.61 -3.42 3.04
H15 0.48 -4.36 1.53
H16 -1.51 -1.36 3.60
H17 -0.62 0.79 2.83
H18 1.52 0.87 -0.98
H19 1.26 2.60 -0.65
H20 -1.05 2.43 -1.50
H21 -0.84 0.70 -1.78
H22 0.92 1.15 -3.44
H23 -0.60 1.94 -3.88
H24 1.21 3.39 -3.99

SMILES: C[S@@](=O)/C=C\C(=O)OCCCO

atom x y z
C1 -0.55 3.37 1.09
C2 -0.62 2.47 -0.10
O3 -0.45 2.89 -1.23
C4 -0.86 0.99 0.14
C5 0.32 0.18 -0.40
O6 0.46 0.36 -1.78
O7 1.44 0.72 0.29
C8 0.19 -1.34 -0.15
C9 0.04 -1.64 1.34
C10 -1.00 -1.92 -0.91
C11 1.47 -2.03 -0.65
H12 -1.47 3.27 1.68
H13 -0.41 4.40 0.79
H14 0.27 3.04 1.72
H15 -0.99 0.80 1.20
H16 -1.77 0.71 -0.39
H17 0.26 1.29 -1.97
H18 2.22 0.47 -0.22
H19 -0.94 -1.33 1.72
H20 0.13 -2.71 1.51
H21 0.81 -1.13 1.92
H22 -0.90 -1.75 -1.98
H23 -1.06 -2.99 -0.73
H24 -1.94 -1.48 -0.58
H25 2.34 -1.74 -0.06
H26 1.66 -1.79 -1.70
H27 1.36 -3.11 -0.56

SMILES: CC(=O)CC(O)(O)C(C)(C)C

atom x y z
C1 1.88 0.51 2.22
S2 0.71 1.71 1.57
O3 -0.62 1.34 2.11
C4 0.70 1.15 -0.18
C5 -0.16 -0.09 -0.35
C6 0.52 -1.34 -0.12
N7 1.06 -2.36 0.02
S8 -0.80 -0.10 -2.10
C9 -2.09 -1.31 -1.79
O10 -1.46 1.21 -2.28
H11 2.84 0.64 1.72
H12 1.98 0.75 3.28
H13 1.51 -0.50 2.09
H14 1.73 1.02 -0.52
H15 0.23 1.97 -0.72
H16 -1.03 0.00 0.30
H17 -2.60 -1.46 -2.74
H18 -2.77 -0.90 -1.05
H19 -1.64 -2.24 -1.46

SMILES: C[S@](=O)C[C@H](C#N)[S@@](C)=O

atom x y z
C1 0.17 -1.79 -1.50
C2 -0.50 -1.52 -0.38
C3 -0.96 -2.60 0.56
C4 -0.83 -0.12 0.05
C5 -0.34 1.03 -0.79
C6 0.41 1.55 0.19
C7 1.26 2.74 0.31
O8 1.86 3.05 1.30
O9 1.29 3.46 -0.83
C10 0.07 0.47 1.20
H11 0.50 -1.00 -2.16
H12 0.41 -2.80 -1.78
H13 -0.65 -3.58 0.22
H14 -2.05 -2.58 0.66
H15 -0.55 -2.43 1.56
H16 -1.89 -0.05 0.30
H17 -0.54 1.34 -1.81
H18 1.88 4.21 -0.65
H19 -0.46 0.80 2.09
H20 0.90 -0.17 1.48

SMILES: C=C(C)[C@@H]1C=C(C(=O)O)C1